Computed bonds broken and formed (gas phase, 298.15 K, bond dissociation enthalpies in kcal/mol, from a machine-learned potential, ±0.5 kcal/mol)

c1ccc(C2CCO2)cc1 + F -> FC1CCO1 + c1ccccc1: ΔH 5.7 kcal/mol
  broken: C-C in c1ccc(C2CCO2)cc1 100.7, F-H in F 136.3
  formed: C-F in FC1CCO1 118.7, C-H in c1ccccc1 112.6